Bond strengths, computed (gas phase, 298.15 K, ±0.6 kcal/mol)

**Sc1cnc(-c2ccccc2)nc1**

bond: radicals formed; bond dissociation enthalpy (kcal/mol)
- C-C: Sc1cn[c]nc1 + [c]1ccccc1; 118.3
- C-H: Sc1cnc(-c2[c]cccc2)nc1 + [H]; 113.8
- C-H: Sc1cnc(-c2cc[c]cc2)nc1 + [H]; 112.8
- C-H: Sc1cnc(-c2c[c]ccc2)nc1 + [H]; 112.7
- C-H: Sc1[c]nc(-c2ccccc2)nc1 + [H]; 105.6
- C-S: [SH] + [c]1cnc(-c2ccccc2)nc1; 88.8
- S-H: [S]c1cnc(-c2ccccc2)nc1 + [H]; 79.2

**Sc1cnc(S)nc1**

- C-H: Sc1[c]nc(S)nc1 + [H]; 107.0
- S-H: [S]c1ncc(S)cn1 + [H]; 89.6
- C-S: [SH] + Sc1nc[c]cn1; 88.9
- C-S: Sc1cn[c]nc1 + [SH]; 87.7
- S-H: [S]c1cnc(S)nc1 + [H]; 79.2

**Sc1ncc(-c2ccccc2)cn1**

- C-C: Sc1nc[c]cn1 + [c]1ccccc1; 120.4
- C-H: Sc1ncc(-c2cc[c]cc2)cn1 + [H]; 113.2
- C-H: Sc1ncc(-c2c[c]ccc2)cn1 + [H]; 112.9
- C-H: Sc1ncc(-c2[c]cccc2)cn1 + [H]; 112.7
- C-H: Sc1n[c]c(-c2ccccc2)cn1 + [H]; 106.5
- S-H: [S]c1ncc(-c2ccccc2)cn1 + [H]; 89.6
- C-S: [SH] + [c]1ncc(-c2ccccc2)cn1; 87.5

**Sc1ncc(Cc2ccccc2)cn1**

- C-H: Sc1ncc(Cc2cc[c]cc2)cn1 + [H]; 113.1
- C-H: Sc1ncc(Cc2c[c]ccc2)cn1 + [H]; 112.7
- C-H: Sc1ncc(Cc2[c]cccc2)cn1 + [H]; 112.7
- C-H: Sc1n[c]c(Cc2ccccc2)cn1 + [H]; 106.4
- C-C: Sc1nc[c]cn1 + [CH2]c1ccccc1; 93.2
- C-C: [CH2]c1cnc(S)nc1 + [c]1ccccc1; 90.5
- S-H: [S]c1ncc(Cc2ccccc2)cn1 + [H]; 89.5
- C-S: [SH] + [c]1ncc(Cc2ccccc2)cn1; 87.3
- C-H: Sc1ncc([CH]c2ccccc2)cn1 + [H]; 82.8

**Sc1ncc(Cl)cn1**

- C-H: Sc1n[c]c(Cl)cn1 + [H]; 108.2
- C-Cl: Sc1nc[c]cn1 + [Cl]; 97.0
- S-H: [S]c1ncc(Cl)cn1 + [H]; 89.7
- C-S: [SH] + Clc1cn[c]nc1; 87.7

**c1ccc(-c2cncnc2)cc1**

- C-C: [c]1ccccc1 + [c]1cncnc1; 119.3
- C-H: [c]1ccc(-c2cncnc2)cc1 + [H]; 113.2
- C-H: [c]1cccc(-c2cncnc2)c1 + [H]; 112.9
- C-H: [c]1ccccc1-c1cncnc1 + [H]; 112.8
- C-H: [c]1ncc(-c2ccccc2)cn1 + [H]; 109.3
- C-H: [c]1ncncc1-c1ccccc1 + [H]; 106.2

**c1ccc(-c2ncc(C3CC3)cn2)cc1**

- C-C: [c]1ccccc1 + [c]1ncc(C2CC2)cn1; 117.9
- C-C: [c]1cnc(-c2ccccc2)nc1 + [CH]1CC1; 114.9
- C-H: [c]1ccccc1-c1ncc(C2CC2)cn1 + [H]; 113.8
- C-H: [c]1ccc(-c2ncc(C3CC3)cn2)cc1 + [H]; 112.7
- C-H: [c]1cccc(-c2ncc(C3CC3)cn2)c1 + [H]; 112.6
- C-H: [CH]1CC1c1cnc(-c2ccccc2)nc1 + [H]; 108.4
- C-H: [c]1nc(-c2ccccc2)ncc1C1CC1 + [H]; 104.6
- C-H: c1ccc(-c2ncc([C]3CC3)cn2)cc1 + [H]; 97.0

**c1ccc(Cc2cncnc2)cc1**

- C-H: [c]1ccc(Cc2cncnc2)cc1 + [H]; 113.1
- C-H: [c]1cccc(Cc2cncnc2)c1 + [H]; 112.7
- C-H: [c]1ccccc1Cc1cncnc1 + [H]; 112.7
- C-H: [c]1ncc(Cc2ccccc2)cn1 + [H]; 109.1
- C-H: [c]1ncncc1Cc1ccccc1 + [H]; 106.5
- C-C: [CH2]c1ccccc1 + [c]1cncnc1; 92.1
- C-C: [c]1ccccc1 + [CH2]c1cncnc1; 91.0
- C-H: [CH](c1ccccc1)c1cncnc1 + [H]; 83.2